## Computed enthalpies of homolysis (isolated molecules, 298.15 K, ±0.02 eV)

### C#CCC(O)CSC

bond,radicals formed,enthalpy of homolysis (eV)
C-H,[C]#CCC(O)CSC + [H] (hydrogen atom),5.782
C-C,[C]#C + [CH2]C(O)CSC,5.485
O-H,C#CCC([O])CSC + [H] (hydrogen atom),4.648
C-O,C#CC[CH]CSC + [OH] (hydroxyl radical),4.223
C-H,C#CCC(O)[CH]SC + [H] (hydrogen atom),4.124
C-H,C#CCC(O)CS[CH2] + [H] (hydrogen atom),4.096
C-H,C#CC[C](O)CSC + [H] (hydrogen atom),4.066
C-H,C#C[CH]C(O)CSC + [H] (hydrogen atom),3.917
C-C,C#CC[CH]O + [CH2]SC,3.524
C-S,C#CCC([CH2])O + C[S],3.260
C-C,C#C[CH2] + CSC[CH]O,3.253
C-S,C#CCC(O)C[S] + [CH3] (methyl radical),3.211

### C=CNC(C=C)COC

bond,radicals formed,enthalpy of homolysis (eV)
C-H,[CH]=CNC(C=C)COC + [H] (hydrogen atom),4.899
C-H,[CH]=CC(COC)NC=C + [H] (hydrogen atom),4.827
C-H,C=[C]C(COC)NC=C + [H] (hydrogen atom),4.723
C-H,C=[C]NC(C=C)COC + [H] (hydrogen atom),4.658
C-N,[CH]=C (vinyl radical) + C=CC([NH])COC,4.353
C-H,[CH2]OCC(C=C)NC=C + [H] (hydrogen atom),4.258
C-H,C=CNC([CH]OC)C=C + [H] (hydrogen atom),4.184
C-C,C=CN[CH]COC + [CH]=C (vinyl radical),3.988
N-H,C=C[N]C(C=C)COC + [H] (hydrogen atom),3.838
C-O,[CH2]C(C=C)NC=C + C[O] (methoxy radical),3.807
C-O,C=CNC(C=C)C[O] + [CH3] (methyl radical),3.651
C-H,C=CN[C](C=C)COC + [H] (hydrogen atom),3.508
C-C,C=C[CH]NC=C + [CH2]OC,2.846
C-N,C=C[NH] + C=C[CH]COC,2.586